**Molecules in contact, computed (gas phase, best geometry found, against the relaxed molecules far apart, ±0.4 kJ/mol)**

pair: binding energy (kJ/mol) | closest contact
- COCCCCl with C=C: 10 | O···H 2.42 Å
- CC(=O)SCN with C=C: 11 | O···H 2.48 Å
- CCCSSC with c1ccoc1: 18 | H···H 2.51 Å
- CF with OCCO: 20 | F···H 2.01 Å
- CSC/C=N/O with C1CO1: 20 | O···H 2.63 Å
- N/N=C/O with Cc1ccccc1: 22 | H···C 2.75 Å
- C=C=CS with c1cc[nH]c1: 24 | S···H 2.66 Å
- c1cc[nH+]cc1 with Br: 29 | H···Br 2.42 Å
- C=CCN=C=O with C1CCOC1: 29 | H···O 2.66 Å
- CO[C@@H](O)CCl with CC(C)=O: 35 | H···O 1.88 Å
- c1cnc[nH]1 with c1ccc2[nH]ccc2c1: 40 | N···H 1.97 Å
- OCCCCl with F: 42 | O···H 1.66 Å